Conformers, calculated (gas phase, atoms numbered as in the SMILES, hydrogens last, ±0.4 kJ/mol)

NCc1nncc(O[C@@](CN)(CF)c2ccccc2F)n1

conformer	shape	energy above the lowest (kJ/mol)
1	H22-N1-C2-C3 -63°; N1-C2-C3-N4 119°; C6-C7-O8-C9 177°; C7-O8-C9-C10 -175°; O8-C9-C10-N11 -57°	0.00
2	H22-N1-C2-C3 -55°; N1-C2-C3-N4 2°; C6-C7-O8-C9 -179°; C7-O8-C9-C10 177°; O8-C9-C10-N11 -176°	0.44
3	H22-N1-C2-C3 -160°; N1-C2-C3-N4 24°; C6-C7-O8-C9 -179°; C7-O8-C9-C10 176°; O8-C9-C10-N11 -176°	6.84
4	H22-N1-C2-C3 -43°; N1-C2-C3-N4 26°; C6-C7-O8-C9 -172°; C7-O8-C9-C10 174°; O8-C9-C10-N11 -62°	7.62
5	H22-N1-C2-C3 58°; N1-C2-C3-N4 126°; C6-C7-O8-C9 174°; C7-O8-C9-C10 -174°; O8-C9-C10-N11 -57°	9.16

NCc1nncc2n[nH]nc12

conformer	shape	energy above the lowest (kJ/mol)
1	H12-N1-C2-C3 58°; N1-C2-C3-N4 0°	0.00
2	H12-N1-C2-C3 40°; N1-C2-C3-N4 -25°	3.67
3	H12-N1-C2-C3 170°; N1-C2-C3-N4 -129°	5.03

NCc1nnccc1CO

conformer	shape	energy above the lowest (kJ/mol)
1	H11-N1-C2-C3 -177°; N1-C2-C3-N4 -110°; C7-C8-C9-O10 104°; C8-C9-O10-H19 59°; hydrogen bond O10-H···N1 1.92 Å	0.00
2	H11-N1-C2-C3 67°; N1-C2-C3-N4 -113°; C7-C8-C9-O10 -6°; C8-C9-O10-H19 170°	15.95
3	H11-N1-C2-C3 -57°; N1-C2-C3-N4 0°; C7-C8-C9-O10 0°; C8-C9-O10-H19 -179°	19.10

NCc1nncn1CC/C=N/c1cccc(/C=N\O)c1

conformer	shape	energy above the lowest (kJ/mol)
1	H21-N1-C2-C3 66°; N1-C2-C3-N4 -114°; C6-N7-C8-C9 -71°; N7-C8-C9-C10 -50°; C8-C9-C10-N11 -90°	0.00
2	H21-N1-C2-C3 -38°; N1-C2-C3-N4 -2°; C6-N7-C8-C9 69°; N7-C8-C9-C10 68°; C8-C9-C10-N11 125°; hydrogen bond O19-H···N1 2.16 Å	4.05
3	H21-N1-C2-C3 -66°; N1-C2-C3-N4 111°; C6-N7-C8-C9 -88°; N7-C8-C9-C10 73°; C8-C9-C10-N11 15°	9.05
4	H21-N1-C2-C3 -61°; N1-C2-C3-N4 99°; C6-N7-C8-C9 -101°; N7-C8-C9-C10 71°; C8-C9-C10-N11 6°	9.31
5	H21-N1-C2-C3 179°; N1-C2-C3-N4 -115°; C6-N7-C8-C9 -84°; N7-C8-C9-C10 179°; C8-C9-C10-N11 1°	13.69